Calculated conformers (isolated molecules, atoms numbered as in the SMILES, hydrogens last, ±0.1 kcal/mol)

**OB(O)[C@@H]1C=C1Oc1ccccc1**

conformer,shape,energy above the lowest (kcal/mol)
1,H14-O1-B2-O3 0°; O1-B2-O3-H15 179°; O1-B2-C4-C5 -157°; C5-C6-O7-C8 -2°; C6-O7-C8-C9 -4°,0.00
2,H14-O1-B2-O3 0°; O1-B2-O3-H15 179°; O1-B2-C4-C5 -157°; C5-C6-O7-C8 175°; C6-O7-C8-C9 145°,0.79
3,H14-O1-B2-O3 180°; O1-B2-O3-H15 -1°; O1-B2-C4-C5 -151°; C5-C6-O7-C8 -3°; C6-O7-C8-C9 -14°,1.42

**OC1=C[C@@H]1C1CC1**

conformer,shape,energy above the lowest (kcal/mol)
1,H8-O1-C2-C3 179°; C3-C4-C5-C6 112°,0.00
2,H8-O1-C2-C3 -1°; C3-C4-C5-C6 -179°,0.18
3,H8-O1-C2-C3 -178°; C3-C4-C5-C6 -55°,0.25

**OC1=C[C@@H]1CF**

conformer,shape,energy above the lowest (kcal/mol)
1,H7-O1-C2-C3 177°; C3-C4-C5-F6 -140°,0.00
2,H7-O1-C2-C3 0°; C3-C4-C5-F6 83°,0.77
3,H7-O1-C2-C3 2°; C3-C4-C5-F6 -150°,1.13
4,H7-O1-C2-C3 -178°; C3-C4-C5-F6 83°,1.18
5,H7-O1-C2-C3 177°; C3-C4-C5-F6 -41°,1.94

**OC1=C[C@@H]1O**

conformer,shape,energy above the lowest (kcal/mol)
1,H6-O1-C2-C3 -179°; C3-C4-O5-H9 -26°,0.00
2,H6-O1-C2-C3 1°; C3-C4-O5-H9 -33°,0.60
3,H6-O1-C2-C3 177°; C3-C4-O5-H9 100°,0.77
4,H6-O1-C2-C3 3°; C3-C4-O5-H9 -164°,1.22

**OC1=C[C@@H]1Oc1ccccc1**

conformer,shape,energy above the lowest (kcal/mol)
1,H12-O1-C2-C3 177°; C3-C4-O5-C6 91°; C4-O5-C6-C7 -7°,0.00
2,H12-O1-C2-C3 172°; C3-C4-O5-C6 -142°; C4-O5-C6-C7 -3°,0.11
3,H12-O1-C2-C3 172°; C3-C4-O5-C6 -138°; C4-O5-C6-C7 174°,0.12
4,H12-O1-C2-C3 3°; C3-C4-O5-C6 -154°; C4-O5-C6-C7 -166°,0.53

**OC1=C[C@@H]1c1ccccc1**

conformer,shape,energy above the lowest (kcal/mol)
1,H11-O1-C2-C3 177°; C3-C4-C5-C6 -29°,0.00
2,H11-O1-C2-C3 1°; C3-C4-C5-C6 67°,2.85